Conformers, computed (gas phase, atoms numbered as in the SMILES, hydrogens last, from a machine-learned potential, ±0.4 kJ/mol):

**CO[C@H]1O[C@@H]([C@@](CO)(NO)OC2CCSCC2)[C@H]1S(=O)(=O)CF**

{"conformer": "1", "shape": "C1-O2-C3-O4 73°; O4-C5-C6-C7 -163°; C5-C6-C7-O8 -105°; C6-C7-O8-H31 62°; C5-C6-N9-O10 76°; O11 on C12 equatorial; hydrogen bond O8-H···O21 1.81 Å; hydrogen bond O10-H···O4 2.00 Å", "relative_energy_kj_per_mol": 0.0}
{"conformer": "2", "shape": "C1-O2-C3-O4 70°; O4-C5-C6-C7 -161°; C5-C6-C7-O8 58°; C6-C7-O8-H31 47°; C5-C6-N9-O10 78°; O11 on C12 equatorial; hydrogen bond O10-H···O4 1.97 Å", "relative_energy_kj_per_mol": 5.2}
{"conformer": "3", "shape": "C1-O2-C3-O4 69°; O4-C5-C6-C7 36°; C5-C6-C7-O8 168°; C6-C7-O8-H31 -161°; C5-C6-N9-O10 35°; O11 on C12 axial; hydrogen bond N9-H···O20 2.25 Å", "relative_energy_kj_per_mol": 6.6}
{"conformer": "4", "shape": "C1-O2-C3-O4 69°; O4-C5-C6-C7 42°; C5-C6-C7-O8 166°; C6-C7-O8-H31 -160°; C5-C6-N9-O10 168°; O11 on C12 equatorial; hydrogen bond N9-H···O20 2.15 Å; hydrogen bond O10-H···O8 1.86 Å", "relative_energy_kj_per_mol": 13.3}
{"conformer": "5", "shape": "C1-O2-C3-O4 63°; O4-C5-C6-C7 -55°; C5-C6-C7-O8 -64°; C6-C7-O8-H31 -56°; C5-C6-N9-O10 175°; hydrogen bond N9-H···O21 1.97 Å", "relative_energy_kj_per_mol": 15.7}

**C=CCC(=O)CC(=O)c1ccc([N+](=O)[O-])cc1**

{"conformer": "1", "shape": "C1-C2-C3-C4 -114°; C2-C3-C4-O5 -75°; C3-C4-C6-C7 -55°; C4-C6-C7-O8 101°; C6-C7-C9-C10 -175°", "relative_energy_kj_per_mol": 0.0}
{"conformer": "2", "shape": "C1-C2-C3-C4 -129°; C2-C3-C4-O5 -12°; C3-C4-C6-C7 -81°; C4-C6-C7-O8 91°; C6-C7-C9-C10 -167°", "relative_energy_kj_per_mol": 1.7}
{"conformer": "3", "shape": "C1-C2-C3-C4 -109°; C2-C3-C4-O5 135°; C3-C4-C6-C7 -62°; C4-C6-C7-O8 98°; C6-C7-C9-C10 8°", "relative_energy_kj_per_mol": 3.3}
{"conformer": "4", "shape": "C1-C2-C3-C4 -105°; C2-C3-C4-O5 117°; C3-C4-C6-C7 -72°; C4-C6-C7-O8 94°; C6-C7-C9-C10 10°", "relative_energy_kj_per_mol": 4.2}
{"conformer": "5", "shape": "C1-C2-C3-C4 18°; C2-C3-C4-O5 -100°; C3-C4-C6-C7 82°; C4-C6-C7-O8 -89°; C6-C7-C9-C10 -15°", "relative_energy_kj_per_mol": 4.9}

**FC(F)(F)N1CCN(C(F)(F)F)CC1**

{"conformer": "1", "shape": "F1-C2-N5-C6 64°; C7-N8-C9-F10 -56°; C2 on N5 equatorial; C9 on N8 equatorial", "relative_energy_kj_per_mol": 0.0}
{"conformer": "2", "shape": "F1-C2-N5-C6 179°; C7-N8-C9-F10 -49°", "relative_energy_kj_per_mol": 29.6}

**O=C(Nc1ccccc1)[C@H]1CCCCN1**

{"conformer": "1", "shape": "O1-C2-N3-C4 1°; C2-N3-C4-C5 -4°; O1-C2-C10-C11 29°; C2 on C10 equatorial; hydrogen bond N3-H···N15 2.11 Å", "relative_energy_kj_per_mol": 0.0}
{"conformer": "2", "shape": "O1-C2-N3-C4 2°; C2-N3-C4-C5 180°; O1-C2-C10-C11 -79°; C2 on C10 equatorial", "relative_energy_kj_per_mol": 12.2}
{"conformer": "3", "shape": "O1-C2-N3-C4 -2°; C2-N3-C4-C5 6°; O1-C2-C10-C11 -143°; C2 on C10 axial", "relative_energy_kj_per_mol": 14.2}
{"conformer": "4", "shape": "O1-C2-N3-C4 0°; C2-N3-C4-C5 2°; O1-C2-C10-C11 50°; hydrogen bond N3-H···N15 2.04 Å", "relative_energy_kj_per_mol": 16.9}
{"conformer": "5", "shape": "O1-C2-N3-C4 -2°; C2-N3-C4-C5 -180°; O1-C2-C10-C11 -15°; C2 on C10 axial", "relative_energy_kj_per_mol": 22.2}

**NNc1scnc1O**

{"conformer": "1", "shape": "H9-N1-N2-C3 -29°; N1-N2-C3-S4 -86°; N6-C7-O8-H13 0°", "relative_energy_kj_per_mol": 0.0}
{"conformer": "2", "shape": "H9-N1-N2-C3 -85°; N1-N2-C3-S4 -47°; N6-C7-O8-H13 1°", "relative_energy_kj_per_mol": 1.8}
{"conformer": "3", "shape": "H9-N1-N2-C3 -82°; N1-N2-C3-S4 -104°; N6-C7-O8-H13 -3°", "relative_energy_kj_per_mol": 3.0}
{"conformer": "4", "shape": "H9-N1-N2-C3 159°; N1-N2-C3-S4 144°; N6-C7-O8-H13 -166°", "relative_energy_kj_per_mol": 6.3}

**NC[C@H]1C=CCC[C@@H]1B(O)O**

{"conformer": "1", "shape": "H12-N1-C2-C3 -68°; N1-C2-C3-C4 -178°; C7-C8-B9-O10 -73°; C8-B9-O10-H24 174°; C8-B9-O11-H25 12°", "relative_energy_kj_per_mol": 0.0}
{"conformer": "2", "shape": "H12-N1-C2-C3 71°; N1-C2-C3-C4 61°; C7-C8-B9-O10 -90°; C8-B9-O10-H24 3°; C8-B9-O11-H25 -177°", "relative_energy_kj_per_mol": 8.3}
{"conformer": "3", "shape": "H12-N1-C2-C3 88°; N1-C2-C3-C4 -178°; C7-C8-B9-O10 -61°; C8-B9-O10-H24 -179°; C8-B9-O11-H25 -177°", "relative_energy_kj_per_mol": 17.7}
{"conformer": "4", "shape": "H12-N1-C2-C3 -52°; N1-C2-C3-C4 176°; C7-C8-B9-O10 106°; C8-B9-O10-H24 0°; C8-B9-O11-H25 -2°", "relative_energy_kj_per_mol": 18.8}
{"conformer": "5", "shape": "H12-N1-C2-C3 -172°; N1-C2-C3-C4 64°; C7-C8-B9-O10 103°; C8-B9-O10-H24 3°; C8-B9-O11-H25 -1°", "relative_energy_kj_per_mol": 19.2}